Calculated isomers of C11H19F3N2O3 (isolated molecules, 298.15 K, ±3 kJ/mol)

isomer: enthalpy above the lowest of these (kJ/mol)
ON[C@@H]1CC[C@@H](OCCOC(F)(F)F)[C@@H]2CCN[C@H]21: 86
C[C@@H]1C[C@H](C(F)(F)F)OC[C@H]1N(CC=O)CNCO: 0